Calculated positions (Å) and forces (eV/Å, ±0.009), one bond to hydrogen stretched or pressed. Atoms in the order of the SMILES, hydrogens last

molecule      bond    relaxed length (Å)  length (Å)  force on H, away from its neighbour (eV/Å)  energy above the relaxed shape (eV)
C=COCc1cccs1  C2–H12  1.08                0.95        6.71                                        0.38

C=COCc1cccs1:

Positions:
C1 0.32 -0.39 -2.36
C2 -0.98 -0.19 -2.14
O3 -1.71 -0.52 -1.04
C4 -1.02 -1.22 -0.02
C5 -0.12 -0.33 0.78
C6 -0.32 0.98 1.12
C7 0.73 1.51 1.91
C8 1.72 0.60 2.15
S9 1.36 -0.91 1.42
H10 0.99 -0.84 -1.64
H11 0.73 -0.08 -3.30
H12 -1.54 0.23 -2.78
H13 -1.81 -1.62 0.62
H14 -0.46 -2.06 -0.44
H15 -1.19 1.54 0.81
H16 0.76 2.53 2.28
H17 2.62 0.72 2.72

Forces:
C1 0.05 -0.07 0.12
C2 3.86 -2.86 4.31
O3 0.03 -0.07 0.15
C4 -0.05 0.01 -0.01
C5 -0.02 0.02 -0.01
C6 0.02 -0.03 0.00
C7 -0.01 0.01 0.00
C8 -0.01 -0.01 -0.01
S9 0.00 0.01 0.02
H10 0.01 0.01 -0.02
H11 0.00 0.01 -0.02
H12 -3.94 2.99 -4.53
H13 0.02 -0.01 0.00
H14 0.00 0.00 0.00
H15 0.00 0.00 0.00
H16 0.00 0.00 0.00
H17 0.01 0.00 0.00